# Conformers of CP(C)[C@H]1CCC=C[C@@H]1C(F)F, computed (isolated molecules, atoms numbered as in the SMILES, hydrogens last, machine-learned potential, ±0.4 kJ/mol)

conformer: shape, relative energy (kJ/mol)
1: C1-P2-C4-C5 66°; C8-C9-C10-F11 173°, 0.00
2: C1-P2-C4-C5 -38°; C8-C9-C10-F11 59°, 1.95
3: C1-P2-C4-C5 163°; C8-C9-C10-F11 173°, 2.44
4: C1-P2-C4-C5 162°; C8-C9-C10-F11 -61°, 4.47
5: C1-P2-C4-C5 -95°; C8-C9-C10-F11 -62°, 6.98